Calculated deprotonation enthalpies (gas phase, 298.15 K, from a machine-learned potential, ±0.5 kcal/mol):

**CN(C)C1NC1C(=O)O**

ion formed: atom; deprotonation enthalpy (kcal/mol)
- CN(C)C1NC1C(=O)[O-]: O; 337.1
- CN(C)C1[N-]C1C(=O)O: N; 362.0
- CN(C)C1N[C-]1C(=O)O: C; 374.8

**C#CCN1C=CNC=C1**

- C#CCN1C=C[N-]C=C1: N; 362.2
- [C-]#CCN1C=CNC=C1: C; 375.2

**CC(C)CC(=O)CC=O**

- CC(C)CC(=O)[CH-]C=O: C; 336.1
- CC(C)[CH-]C(=O)CC=O: C; 354.1